Calculated conformers (isolated molecules, atoms numbered as in the SMILES, hydrogens last, ±0.004 eV)

Cc1snc(OC#N)c1C(C)C

conformer: shape | relative energy (eV)
1: N4-C5-O6-C7 0°; C5-C9-C10-C11 62° | 0.000
2: N4-C5-O6-C7 0°; C5-C9-C10-C11 -133° | 0.041
3: N4-C5-O6-C7 120°; C5-C9-C10-C11 105° | 0.121

C=C/C=C\[C@@H](O)C#CC

1: C1-C2-C3-C4 179°; C3-C4-C5-O6 130°; C4-C5-O6-H16 162° | 0.000
2: C1-C2-C3-C4 179°; C3-C4-C5-O6 66°; C4-C5-O6-H16 59° | 0.013
3: C1-C2-C3-C4 180°; C3-C4-C5-O6 118°; C4-C5-O6-H16 -53° | 0.019
4: C1-C2-C3-C4 -178°; C3-C4-C5-O6 -12°; C4-C5-O6-H16 168° | 0.070
5: C1-C2-C3-C4 -179°; C3-C4-C5-O6 -51°; C4-C5-O6-H16 -43° | 0.075

CSc1cccc(CCNC(C)=O)c1

1: C1-S2-C3-C4 172°; C6-C7-C8-C9 80°; C7-C8-C9-N10 45°; C8-C9-N10-C11 63°; C9-N10-C11-C12 -168° | 0.000
2: C1-S2-C3-C4 2°; C6-C7-C8-C9 96°; C7-C8-C9-N10 -56°; C8-C9-N10-C11 -74°; C9-N10-C11-C12 173° | 0.025
3: C1-S2-C3-C4 71°; C6-C7-C8-C9 88°; C7-C8-C9-N10 56°; C8-C9-N10-C11 69°; C9-N10-C11-C12 -170° | 0.062
4: C1-S2-C3-C4 69°; C6-C7-C8-C9 96°; C7-C8-C9-N10 -59°; C8-C9-N10-C11 -76°; C9-N10-C11-C12 174° | 0.067
5: C1-S2-C3-C4 122°; C6-C7-C8-C9 -98°; C7-C8-C9-N10 58°; C8-C9-N10-C11 75°; C9-N10-C11-C12 -172° | 0.076

CP(C)[C@@H]1C[C@@H](OC(=O)c2cscn2)N[C@@H]1/C(=N/O)C(F)(F)CN

1: C1-P2-C4-C5 45°; C5-C6-O7-C8 -80°; C6-O7-C8-O9 2°; O7-C8-C10-C11 179°; N15-C16-C17-N18 -3° | 0.000
2: C1-P2-C4-C5 -79°; C5-C6-O7-C8 -83°; C6-O7-C8-O9 1°; O7-C8-C10-C11 179°; N15-C16-C17-N18 123° | 0.061
3: C1-P2-C4-C5 -168°; C5-C6-O7-C8 -171°; C6-O7-C8-O9 4°; O7-C8-C10-C11 2°; N15-C16-C17-N18 -23° | 0.063
4: C1-P2-C4-C5 -70°; C5-C6-O7-C8 -79°; C6-O7-C8-O9 2°; O7-C8-C10-C11 1°; N15-C16-C17-N18 -12° | 0.114
5: C1-P2-C4-C5 -63°; C5-C6-O7-C8 -76°; C6-O7-C8-O9 2°; O7-C8-C10-C11 1°; N15-C16-C17-N18 -23°; hydrogen bond N24-H···O19 2.14 Å | 0.143

CP(C)[C@@H]1C[C@@H](OC(=O)c2cscn2)N[C@@H]1/C(=N\O)C(F)(F)CN

1: C1-P2-C4-C5 -56°; C5-C6-O7-C8 -82°; C6-O7-C8-O9 1°; O7-C8-C10-C11 179°; N15-C16-C17-N18 141° | 0.000
2: C1-P2-C4-C5 -63°; C5-C6-O7-C8 -179°; C6-O7-C8-O9 0°; O7-C8-C10-C11 -179°; N15-C16-C17-N18 -38°; hydrogen bond O19-H···N15 1.82 Å | 0.003
3: C1-P2-C4-C5 -60°; C5-C6-O7-C8 -177°; C6-O7-C8-O9 0°; O7-C8-C10-C11 1°; N15-C16-C17-N18 166° | 0.026
4: C1-P2-C4-C5 -49°; C5-C6-O7-C8 -80°; C6-O7-C8-O9 2°; O7-C8-C10-C11 179°; N15-C16-C17-N18 155° | 0.059
5: C1-P2-C4-C5 -171°; C5-C6-O7-C8 -74°; C6-O7-C8-O9 2°; O7-C8-C10-C11 5°; N15-C16-C17-N18 161° | 0.219

CP(C)[C@@H]1C[C@@H](OC(=O)c2cscn2)N[C@H]1/C(=N/O)C(F)(F)CN

1: C1-P2-C4-C5 -172°; C5-C6-O7-C8 -82°; C6-O7-C8-O9 8°; O7-C8-C10-C11 -170°; N15-C16-C17-N18 -108°; hydrogen bond N15-H···N24 2.21 Å | 0.000
2: C1-P2-C4-C5 -51°; C5-C6-O7-C8 -179°; C6-O7-C8-O9 18°; O7-C8-C10-C11 -18°; N15-C16-C17-N18 107°; hydrogen bond N15-H···N24 2.25 Å | 0.013
3: C1-P2-C4-C5 52°; C5-C6-O7-C8 -81°; C6-O7-C8-O9 -2°; O7-C8-C10-C11 -13°; N15-C16-C17-N18 115° | 0.100
4: C1-P2-C4-C5 176°; C5-C6-O7-C8 178°; C6-O7-C8-O9 7°; O7-C8-C10-C11 7°; N15-C16-C17-N18 118° | 0.117
5: C1-P2-C4-C5 166°; C5-C6-O7-C8 -174°; C6-O7-C8-O9 6°; O7-C8-C10-C11 5°; N15-C16-C17-N18 107° | 0.240